## Reaction energies (calculated, gas phase, 298.15 K, ±2 kJ/mol)

reaction: type, reaction enthalpy (kJ/mol), ΔG (kJ/mol)
BrCC=CC1CCC1 + ClCl (chlorine) -> ClC1CCC1C=CCBr + Cl (hydrogen chloride): chlorination of a saturated carbon, -135, -133
BrCC=CC1CCC1 + N (ammonia) -> NCC=CC1CCC1 + Br (hydrogen bromide): exchange of bromine for amino, 33, 34